# Bonds broken and formed (calculated, gas phase, 298.15 K, bond dissociation enthalpies in kJ/mol, ±3 kJ/mol)

NC(=O)CCCCc1ccccc1 + OO -> NC(=O)CC(O)CCc1ccccc1 + O: ΔH -287.1 kJ/mol
  broken: C-H in NC(=O)CCCCc1ccccc1 409.8, O-O in OO 209.5
  formed: C-O in NC(=O)CC(O)CCc1ccccc1 410.0, H-O in O 496.4